**Calculated deprotonation enthalpies of CS(=O)(=O)c1cc([N+](=O)[O-])ccc1S (gas phase, 298.15 K, machine-learned potential, ±0.6 kcal/mol)**

ion formed	atom	deprotonation enthalpy (kcal/mol)
CS(=O)(=O)c1cc([N+](=O)[O-])ccc1[S-]	S	314.4
[CH2-]S(=O)(=O)c1cc([N+](=O)[O-])ccc1S	C	347.7